A distorted molecule: calculated positions (Å) and forces (eV/Å, ±0.009); atoms in the order of the SMILES, hydrogens last

N=CC1CC1

Energy above the relaxed shape: 0.577 eV

atom x y z Fx Fy Fz
N1 -1.645 1.032 -1.502 3.336 -2.435 2.831
C2 -1.095 0.463 -0.397 0.564 2.059 -5.706
C3 0.347 -0.014 -0.492 -3.773 0.166 2.341
C4 1.108 0.180 0.794 1.740 0.510 -1.087
C5 0.609 -1.167 0.436 1.023 0.053 0.021
H6 -2.560 1.303 -1.290 -1.846 0.599 0.490
H7 -1.617 0.455 0.510 -0.574 -0.341 1.480
H8 0.767 0.037 -1.449 0.709 0.119 -0.946
H9 2.135 0.484 0.597 -0.022 -0.541 0.265
H10 0.708 0.731 1.609 -0.695 0.214 0.366
H11 1.276 -1.934 0.132 0.712 -0.273 -0.336
H12 -0.123 -1.563 1.082 -1.175 -0.131 0.282